Computed bond dissociation enthalpy by substituent (isolated molecules, 298.15 K, ±2 kJ/mol)

substituent: molecule, product, bond dissociation enthalpy (kJ/mol)
dimethylamino: C=CCC(O)(OC)N(C)C, C=C[CH]C(O)(OC)N(C)C + [H], 363.4
methoxy: C=CCC(O)(OC)OC, C=C[CH]C(O)(OC)OC + [H], 366.1
methyl: C=CCC(C)(O)OC, C=C[CH]C(C)(O)OC + [H], 368.9
H: C=CCC(O)OC, C=C[CH]C(O)OC + [H], 369.8
4-nitrophenyl: C=CCC(O)(OC)c1ccc([N+](=O)[O-])cc1, C=C[CH]C(O)(OC)c1ccc([N+](=O)[O-])cc1 + [H], 370.1
2-thienyl: C=CCC(O)(OC)c1cccs1, C=C[CH]C(O)(OC)c1cccs1 + [H], 370.8
2-furyl: C=CCC(O)(OC)c1ccco1, C=C[CH]C(O)(OC)c1ccco1 + [H], 376.0

methylthio: COC(=O)N1CCC(SC)C1, COC(=O)N1C[CH]C(SC)C1 + [H], 408.9
tert-butyl: COC(=O)N1CCC(C(C)(C)C)C1, COC(=O)N1C[CH]C(C(C)(C)C)C1 + [H], 410.7
methylsulfonyl: COC(=O)N1CCC(S(C)(=O)=O)C1, COC(=O)N1C[CH]C(S(C)(=O)=O)C1 + [H], 411.3
carbamoyl: COC(=O)N1CCC(C(N)=O)C1, COC(=O)N1C[CH]C(C(N)=O)C1 + [H], 411.8
chloro: COC(=O)N1CCC(Cl)C1, COC(=O)N1C[CH]C(Cl)C1 + [H], 411.9
H: COC(=O)N1CCCC1, COC(=O)N1C[CH]CC1 + [H], 414.0
formyl: COC(=O)N1CCC(C=O)C1, COC(=O)N1C[CH]C(C=O)C1 + [H], 414.8
benzyl: COC(=O)N1CCC(Cc2ccccc2)C1, COC(=O)N1C[CH]C(Cc2ccccc2)C1 + [H], 415.3
isopropyl: COC(=O)N1CCC(C(C)C)C1, COC(=O)N1C[CH]C(C(C)C)C1 + [H], 415.3
nitro: COC(=O)N1CCC([N+](=O)[O-])C1, COC(=O)N1C[CH]C([N+](=O)[O-])C1 + [H], 415.6
vinyl: C=CC1CCN(C(=O)OC)C1, C=CC1[CH]CN(C(=O)OC)C1 + [H], 416.0
aminomethyl: COC(=O)N1CCC(CN)C1, COC(=O)N1C[CH]C(CN)C1 + [H], 416.1
amino: COC(=O)N1CCC(N)C1, COC(=O)N1C[CH]C(N)C1 + [H], 416.5
methoxycarbonyl: COC(=O)C1CCN(C(=O)OC)C1, COC(=O)C1[CH]CN(C(=O)OC)C1 + [H], 416.8
dimethylamino: COC(=O)N1CCC(N(C)C)C1, COC(=O)N1C[CH]C(N(C)C)C1 + [H], 417.0
acetamido: COC(=O)N1CCC(NC(C)=O)C1, COC(=O)N1C[CH]C(NC(C)=O)C1 + [H], 417.8
acetoxy: COC(=O)N1CCC(OC(C)=O)C1, COC(=O)N1C[CH]C(OC(C)=O)C1 + [H], 419.2
fluoro: COC(=O)N1CCC(F)C1, COC(=O)N1C[CH]C(F)C1 + [H], 419.5
cyano: COC(=O)N1CCC(C#N)C1, COC(=O)N1C[CH]C(C#N)C1 + [H], 419.7
carboxy: COC(=O)N1CCC(C(=O)O)C1, COC(=O)N1C[CH]C(C(=O)O)C1 + [H], 420.2

methoxy: COc1cccc(CCF)c1, COc1cccc([CH]CF)c1 + [H], 373.5
hydroxy: Oc1cccc(CCF)c1, Oc1cccc([CH]CF)c1 + [H], 374.5
carbamoyl: NC(=O)c1cccc(CCF)c1, NC(=O)c1cccc([CH]CF)c1 + [H], 375.1
dimethylamino: CN(C)c1cccc(CCF)c1, CN(C)c1cccc([CH]CF)c1 + [H], 375.4
mercapto: FCCc1cccc(S)c1, FC[CH]c1cccc(S)c1 + [H], 375.4
ethyl: CCc1cccc(CCF)c1, CCc1cccc([CH]CF)c1 + [H], 375.6
H: FCCc1ccccc1, FC[CH]c1ccccc1 + [H], 375.6
benzyl: FCCc1cccc(Cc2ccccc2)c1, FC[CH]c1cccc(Cc2ccccc2)c1 + [H], 375.7
amino: Nc1cccc(CCF)c1, Nc1cccc([CH]CF)c1 + [H], 375.7
acetamido: CC(=O)Nc1cccc(CCF)c1, CC(=O)Nc1cccc([CH]CF)c1 + [H], 375.8
phenyl: FCCc1cccc(-c2ccccc2)c1, FC[CH]c1cccc(-c2ccccc2)c1 + [H], 376.0
chloro: FCCc1cccc(Cl)c1, FC[CH]c1cccc(Cl)c1 + [H], 376.0
tert-butyl: CC(C)(C)c1cccc(CCF)c1, CC(C)(C)c1cccc([CH]CF)c1 + [H], 376.2
bromo: FCCc1cccc(Br)c1, FC[CH]c1cccc(Br)c1 + [H], 376.2
ethynyl: C#Cc1cccc(CCF)c1, C#Cc1cccc([CH]CF)c1 + [H], 376.4
formyl: O=Cc1cccc(CCF)c1, O=Cc1cccc([CH]CF)c1 + [H], 376.4
carboxy: O=C(O)c1cccc(CCF)c1, O=C(O)c1cccc([CH]CF)c1 + [H], 376.6
cyano: N#Cc1cccc(CCF)c1, N#Cc1cccc([CH]CF)c1 + [H], 377.2
nitro: O=[N+]([O-])c1cccc(CCF)c1, O=[N+]([O-])c1cccc([CH]CF)c1 + [H], 377.6
methoxycarbonyl: COC(=O)c1cccc(CCF)c1, COC(=O)c1cccc([CH]CF)c1 + [H], 377.7